# Conformers, computed (isolated molecules, atoms numbered as in the SMILES, hydrogens last, ±0.4 kJ/mol)

## C#CN1CC[C@H](C=O)C1

{"conformer": "1", "shape": "C5-C6-C7-O8 15°", "delta_e_kj_per_mol": 0.00}
{"conformer": "2", "shape": "C5-C6-C7-O8 8°", "delta_e_kj_per_mol": 1.93}
{"conformer": "3", "shape": "C5-C6-C7-O8 -132°", "delta_e_kj_per_mol": 2.82}
{"conformer": "4", "shape": "C5-C6-C7-O8 120°", "delta_e_kj_per_mol": 3.78}
{"conformer": "5", "shape": "C5-C6-C7-O8 125°", "delta_e_kj_per_mol": 3.96}

## C#CN1CC[C@H](CC)C1

{"conformer": "1", "shape": "C5-C6-C7-C8 179°", "delta_e_kj_per_mol": 0.00}
{"conformer": "2", "shape": "C5-C6-C7-C8 65°", "delta_e_kj_per_mol": 0.34}
{"conformer": "3", "shape": "C5-C6-C7-C8 -52°", "delta_e_kj_per_mol": 6.00}
{"conformer": "4", "shape": "C5-C6-C7-C8 -56°", "delta_e_kj_per_mol": 6.82}
{"conformer": "5", "shape": "C5-C6-C7-C8 -57°", "delta_e_kj_per_mol": 7.23}

## C#CN1CC[C@H](CN)C1

{"conformer": "1", "shape": "C5-C6-C7-N8 -178°; C6-C7-N8-H18 -67°", "delta_e_kj_per_mol": 0.00}
{"conformer": "2", "shape": "C5-C6-C7-N8 64°; C6-C7-N8-H18 -70°", "delta_e_kj_per_mol": 0.22}
{"conformer": "3", "shape": "C5-C6-C7-N8 64°; C6-C7-N8-H18 -172°", "delta_e_kj_per_mol": 0.31}
{"conformer": "4", "shape": "C5-C6-C7-N8 -178°; C6-C7-N8-H18 -67°", "delta_e_kj_per_mol": 0.76}
{"conformer": "5", "shape": "C5-C6-C7-N8 178°; C6-C7-N8-H18 171°", "delta_e_kj_per_mol": 0.97}

## C#CN1CC[C@H](Cl)C1

{"conformer": "1", "shape": "differs in other angles", "delta_e_kj_per_mol": 0.00}
{"conformer": "2", "shape": "differs in other angles", "delta_e_kj_per_mol": 2.73}

## C#CN1CC[C@H](NC(C)=O)C1

{"conformer": "1", "shape": "C5-C6-N7-C8 160°; C6-N7-C8-C9 172°", "delta_e_kj_per_mol": 0.00}
{"conformer": "2", "shape": "C5-C6-N7-C8 82°; C6-N7-C8-C9 -176°", "delta_e_kj_per_mol": 2.55}
{"conformer": "3", "shape": "C5-C6-N7-C8 168°; C6-N7-C8-C9 176°", "delta_e_kj_per_mol": 3.36}
{"conformer": "4", "shape": "C5-C6-N7-C8 81°; C6-N7-C8-C9 -176°", "delta_e_kj_per_mol": 3.70}
{"conformer": "5", "shape": "C5-C6-N7-C8 159°; C6-N7-C8-C9 177°", "delta_e_kj_per_mol": 3.72}